Computed positions (Å), displacements from the relaxed shape (Å), forces (meV/Å, ±9) and work on the way back, half of force times distance (meV), distorted molecules. Atoms in the order of the SMILES, hydrogens last

## CCC/C=C\C(=O)OO

19
positions, displacements, forces, work
C 1.808 1.119 1.962 0.020 0.012 -0.006 -1172 -636 979 18
C 0.930 -0.034 1.415 -0.008 0.000 -0.016 740 -33 830 10
C -0.426 0.469 0.950 -0.006 0.011 0.025 529 -1355 -1765 31
C -1.273 -0.705 0.502 -0.010 -0.025 0.048 1126 1539 -1956 72
C -1.422 -1.110 -0.770 0.007 0.006 0.032 -1179 -1626 -1126 27
C -0.823 -0.529 -1.983 -0.024 -0.025 -0.006 2911 3229 158 76
O 0.055 0.394 -2.030 0.017 0.025 -0.001 -2405 -2617 -11 53
O -1.286 -1.063 -3.120 0.003 0.014 -0.021 -732 -762 590 13
O -0.700 -0.493 -4.281 -0.017 0.004 -0.021 -173 -199 -40 -1
H 2.736 0.720 2.354 -0.014 -0.027 0.027 256 90 -102 4
H 1.982 1.855 1.205 0.007 0.008 0.014 247 384 -415 1
H 1.284 1.615 2.815 -0.002 0.005 0.019 354 -294 -625 7
H 1.459 -0.527 0.588 0.004 0.004 -0.020 -238 120 115 1
H 0.810 -0.801 2.217 0.022 -0.015 0.008 17 466 -517 5
H -0.263 1.190 0.137 0.002 0.009 0.008 -243 -300 228 1
H -0.945 0.920 1.728 -0.005 -0.040 -0.016 -762 1037 1563 31
H -1.799 -1.242 1.221 -0.019 0.000 -0.004 -726 -832 1254 -4
H -2.085 -1.989 -1.043 -0.022 -0.023 -0.035 831 1116 667 34
H -0.091 0.114 -3.841 -0.003 -0.042 -0.008 620 672 174 16

Sum of the work: 394 meV. Energy above the relaxed shape: 400 meV

## C=C/C=C(\CC(=O)O)C(=O)c1ccncc1

27
positions, displacements, forces, work
C 2.489 -0.805 2.461 -0.091 0.024 -0.090 13003 8703 19189 1351
C 1.941 -1.364 1.652 0.017 -0.049 0.164 -10794 -7836 -17981 1374
C 1.052 -0.587 0.774 0.111 -0.065 -0.005 -3227 3333 728 289
C 0.311 -0.944 -0.306 0.064 -0.017 0.002 1362 2386 918 -24
C 0.487 -2.191 -0.947 0.060 0.091 -0.001 1790 -4336 2726 145
C -0.412 -3.275 -0.263 -0.019 0.082 -0.017 3214 -3211 1518 175
O 0.095 -4.195 0.352 -0.009 0.053 -0.034 557 678 -73 -17
O -1.700 -3.317 -0.415 0.019 -0.082 -0.043 -880 2129 -1008 74
C -0.807 -0.116 -0.863 0.062 -0.004 -0.035 3295 2525 3022 -44
O -1.757 -0.675 -1.258 0.052 -0.013 0.136 -3562 -2289 -2097 220
C -0.839 1.385 -0.685 0.049 0.014 -0.018 70 -270 -608 -5
C -2.082 1.971 -0.563 0.033 -0.040 -0.052 1064 302 349 -2
C -2.156 3.392 -0.393 -0.023 -0.002 0.003 -2109 -2057 -342 -26
N -1.144 4.121 -0.406 -0.107 -0.036 0.047 5756 -46 -819 326
C 0.103 3.397 -0.650 -0.027 -0.137 -0.023 1077 13580 965 956
C 0.369 2.197 -0.777 0.108 0.044 -0.048 -3915 -7030 147 370
H 2.394 0.182 3.063 -0.002 0.007 0.153 -337 -1527 -1897 150
H 3.302 -1.454 2.972 -0.006 -0.030 -0.111 -1019 1352 -372 -3
H 2.177 -2.281 1.146 0.073 0.049 -0.014 311 -790 759 13
H 0.742 0.501 1.169 0.009 0.043 -0.023 1008 -2394 -594 40
H 1.563 -2.633 -1.010 0.096 -0.042 -0.103 -2005 928 458 139
H 0.101 -2.212 -1.854 -0.015 0.016 0.136 -1362 406 -4626 301
H -1.797 -2.442 -0.831 0.120 -0.019 0.043 -1645 159 -353 108
H -2.921 1.331 -0.514 0.107 -0.104 -0.034 -879 -364 -69 27
H -3.013 4.016 -0.319 0.056 0.098 -0.061 -1473 -527 281 76
H 0.999 4.286 -0.733 -0.005 0.117 -0.047 -2377 -2757 288 162
H 1.243 1.709 -0.868 0.008 0.000 0.007 3077 -1045 -512 -11

Sum of the work: 6164 meV. Energy above the relaxed shape: 5848 meV

## CC(=O)N(S)C(=O)O

13
positions, displacements, forces, work
C -0.387 -1.133 1.559 0.000 0.000 0.000 18 -172 449 0
C 0.297 -0.053 0.779 0.000 0.000 0.000 1831 -1680 7631 0
O 1.183 0.636 1.276 0.000 0.000 0.000 1234 861 912 0
N -0.066 0.105 -0.368 0.049 -0.021 0.156 -4365 1327 -12533 1098
S -1.382 -0.880 -1.162 0.000 0.000 0.000 485 0 1059 0
C 0.436 1.107 -1.415 0.000 0.000 0.000 899 364 1202 0
O 0.027 1.202 -2.540 0.000 0.000 0.000 -123 -636 1117 0
O 1.386 1.853 -0.906 0.000 0.000 0.000 -223 13 -510 0
H 0.051 -1.160 2.550 0.000 0.000 0.000 -34 -41 15 0
H -0.261 -2.095 1.065 0.000 0.000 0.000 19 -6 19 0
H -1.455 -0.931 1.627 0.000 0.000 0.000 5 5 23 0
H -1.315 -0.251 -2.346 0.000 0.000 0.000 261 161 224 0
H 1.534 1.576 0.036 0.000 0.000 0.000 -7 -196 392 0

Sum of the work: 1098 meV. Energy above the relaxed shape: 990 meV

## C=CC[C@H](N)C(=O)NCc1cccs1

28
positions, displacements, forces, work
C 1.475 -1.193 -4.094 0.043 0.060 -0.023 -3128 -788 2274 117
C 0.411 -0.813 -3.296 -0.093 -0.017 -0.065 7256 5706 -3432 274
C 0.315 0.611 -2.797 -0.095 -0.012 -0.029 14591 -3615 822 683
C 0.782 0.743 -1.341 -0.011 -0.014 -0.055 -138 -4582 -697 -52
N 2.158 0.463 -1.078 -0.004 0.106 -0.104 -3731 -9346 -815 445
C -0.215 -0.026 -0.436 0.008 -0.029 -0.011 -79 -159 143 -1
O -1.426 0.018 -0.602 -0.004 -0.052 0.052 -426 463 -830 33
N 0.269 -0.733 0.580 -0.037 -0.019 -0.007 3190 -160 875 61
C -0.593 -1.355 1.586 -0.043 -0.025 0.005 2257 8038 1140 146
C -0.994 -0.273 2.662 -0.001 0.099 0.015 1676 -4278 -2173 229
C -2.133 0.437 2.606 -0.085 -0.060 0.005 207 -1235 -3619 -19
C -2.181 1.125 3.751 -0.042 -0.188 -0.012 -3009 5355 3672 462
C -1.167 0.997 4.647 -0.018 -0.052 -0.020 -390 -534 -471 -22
S -0.088 -0.164 4.121 0.021 0.026 0.011 337 -459 -1049 8
H 1.453 -2.250 -4.213 -0.013 0.043 0.150 603 -737 -751 76
H 2.272 -0.617 -4.480 0.104 -0.028 0.028 348 736 -240 -4
H -0.190 -1.445 -2.928 0.037 0.038 -0.110 -4525 -4848 2399 308
H -0.508 0.890 -2.908 0.103 -0.096 -0.023 -12470 5026 -1687 864
H 1.177 1.236 -3.308 0.101 -0.018 0.049 -2201 -964 286 95
H 0.720 1.642 -0.979 0.042 -0.161 0.017 -1184 5645 1375 468
H 2.447 -0.487 -1.567 0.022 -0.051 -0.018 -458 2855 1332 90
H 2.818 1.078 -1.104 0.016 -0.027 0.089 4355 4896 -559 56
H 1.300 -0.621 0.787 0.004 -0.026 0.047 -1830 -164 -506 13
H -1.325 -1.720 1.084 0.102 -0.008 0.020 -5215 -2228 -2710 284
H -0.053 -2.046 1.987 -0.037 0.126 -0.031 3071 -4342 2641 371
H -2.670 0.455 1.609 0.043 -0.097 -0.144 204 164 1796 133
H -2.930 1.940 4.001 -0.026 -0.117 0.079 711 -1202 -517 -41
H -0.981 1.543 5.511 0.004 0.037 -0.117 -23 758 1301 62

Sum of the work: 5140 meV. Energy above the relaxed shape: 4753 meV